Conformers, calculated (gas phase, atoms numbered as in the SMILES, hydrogens last, from a machine-learned potential, ±0.4 kJ/mol):

N#CC[C@@H]1O[C@H]1CCl

{"conformer": "1", "shape": "C2-C3-C4-O5 163°; O5-C6-C7-Cl8 162°", "relative_energy_kj_per_mol": 0.0}
{"conformer": "2", "shape": "C2-C3-C4-O5 -80°; O5-C6-C7-Cl8 161°", "relative_energy_kj_per_mol": 0.3}
{"conformer": "3", "shape": "C2-C3-C4-O5 162°; O5-C6-C7-Cl8 -81°", "relative_energy_kj_per_mol": 0.4}
{"conformer": "4", "shape": "C2-C3-C4-O5 -83°; O5-C6-C7-Cl8 -81°", "relative_energy_kj_per_mol": 4.2}

CO[C@@H]1CCC[C@@H]1NC(C)=O

{"conformer": "1", "shape": "C1-O2-C3-C4 -78°; C6-C7-N8-C9 88°; C7-N8-C9-C10 -179°", "relative_energy_kj_per_mol": 0.0}
{"conformer": "2", "shape": "C1-O2-C3-C4 -172°; C6-C7-N8-C9 78°; C7-N8-C9-C10 173°", "relative_energy_kj_per_mol": 2.4}
{"conformer": "3", "shape": "C1-O2-C3-C4 -68°; C6-C7-N8-C9 74°; C7-N8-C9-C10 171°", "relative_energy_kj_per_mol": 5.8}
{"conformer": "4", "shape": "C1-O2-C3-C4 -169°; C6-C7-N8-C9 147°; C7-N8-C9-C10 170°", "relative_energy_kj_per_mol": 7.7}

CO[C@@H]1CCC[C@H]1NC(C)=O

{"conformer": "1", "shape": "C1-O2-C3-C4 -164°; C6-C7-N8-C9 -162°; C7-N8-C9-C10 -178°", "relative_energy_kj_per_mol": 0.0}
{"conformer": "2", "shape": "C1-O2-C3-C4 -162°; C6-C7-N8-C9 -169°; C7-N8-C9-C10 178°", "relative_energy_kj_per_mol": 0.6}
{"conformer": "3", "shape": "C1-O2-C3-C4 -73°; C6-C7-N8-C9 58°; C7-N8-C9-C10 175°", "relative_energy_kj_per_mol": 3.5}
{"conformer": "4", "shape": "C1-O2-C3-C4 -84°; C6-C7-N8-C9 -173°; C7-N8-C9-C10 177°", "relative_energy_kj_per_mol": 4.7}
{"conformer": "5", "shape": "C1-O2-C3-C4 -70°; C6-C7-N8-C9 -69°; C7-N8-C9-C10 -170°", "relative_energy_kj_per_mol": 4.8}